Calculated geometry (isolated molecules, Å, at the energy minimum)

**CC#C[C@@H](N)C(=O)O, C5H7NO2**

15
C5H7NO2
N -0.6505 1.7745 0.8567
O 1.3253 1.3304 2.4813
H -1.4040 1.1553 1.1273
O 2.3061 -0.2208 1.2130
C 0.4426 0.9908 0.2679
C -0.3813 -1.1503 -1.0893
H -0.6325 -2.2186 -2.8855
H 1.0023 1.6555 -0.3941
C -0.8199 -2.3342 -1.8201
C 1.4563 0.6065 1.3671
H 0.5427 1.8957 2.3328
H -1.8850 -2.5046 -1.6768
H -1.0297 2.4169 0.1761
C 0.0103 -0.1833 -0.4854
H -0.2827 -3.2137 -1.4712

Rotational constants (GHz): 3.775, 1.156, 0.933

**CCOB(OC)c1cncs1, C6H10BNO2S**

21
C6H10BNO2S
H 0.6534 -3.4352 0.6050
H 1.7252 2.9140 1.8015
C -2.1896 -0.8890 -1.2781
C 1.8882 0.8540 1.2160
H -0.9909 -2.7806 0.6461
C -0.0047 -2.6747 0.1954
C 2.4482 2.2497 1.3325
N -3.2113 -0.3372 -2.0021
H 2.6918 2.6456 0.3483
H -2.1991 -1.9561 -1.1303
O 0.5615 -1.4150 0.5081
C -1.2293 -0.0342 -0.7881
H 1.6413 0.4460 2.1967
H -3.7205 1.6110 -2.5985
O 0.7027 0.9107 0.4218
B 0.0520 -0.2314 0.0791
H 3.3547 2.2397 1.9365
H -0.0812 -2.8135 -0.8823
C -3.0412 0.9556 -2.0756
H 2.6049 0.1790 0.7478
S -1.6560 1.5616 -1.2799

Rotational constants (GHz): 1.438, 0.653, 0.453

**C#CCNC(=O)CC(N)=O, C6H8N2O2**

18
C6H8N2O2
H 0.8057 3.5072 1.8954
H 1.3880 2.4618 0.6191
N 0.6306 2.9248 1.0972
H 1.5251 -1.8509 0.2991
C -0.4774 -4.2440 -0.4644
H -0.7804 2.0920 -1.1674
C -0.6293 2.4718 0.9191
C 0.2691 0.4530 -0.3633
O -1.5838 2.8269 1.5831
O 1.4601 0.7313 -0.4360
C -0.8108 1.5049 -0.2480
H 1.3637 -1.8003 -1.4442
H -1.8022 1.0725 -0.1492
N -0.1569 -0.8255 -0.3955
C 0.8034 -1.9101 -0.5156
H -0.9865 -5.1754 -0.4411
H -1.1311 -1.0451 -0.2989
C 0.1126 -3.1948 -0.4892

Rotational constants (GHz): 3.364, 0.568, 0.513

**CO[C@@H]1[C@@H](Br)[C@@H](NN)NC[C@@H]1C(F)F, C7H14BrF2N3O**

28
C7H14BrF2N3O
H 1.3963 -0.9059 1.2641
C 0.5764 -0.6429 0.5901
C 0.4025 0.8751 0.5551
H 0.0549 -1.0625 -2.7919
F 1.8425 -3.1193 0.1245
H 0.0991 -1.8694 2.8791
Br 2.1474 1.7241 0.3254
C -0.1954 -0.7086 -1.7942
H -0.8327 1.0989 -2.5075
H -1.5299 4.2135 0.2928
O -0.6313 -1.2316 1.0500
H 1.8359 -0.8413 -1.1251
C 0.9017 -2.7011 -0.7675
H -0.1310 3.6959 0.9633
H -0.0443 -3.1646 -0.4972
C -0.7208 -1.2804 2.4616
H -1.1729 -1.1266 -1.5162
C -0.5814 1.3141 -0.5313
H -0.7057 -0.2826 2.9058
H 0.0540 1.2370 1.5178
H 0.2031 3.0616 -1.1012
N -0.1954 0.7482 -1.8043
N -0.9852 3.3913 0.5073
C 0.8549 -1.1948 -0.8032
F 1.2739 -3.1786 -1.9871
H -1.5623 0.9635 -0.1807
H -1.6670 -1.7559 2.7011
N -0.6873 2.7431 -0.7306

Rotational constants (GHz): 0.713, 0.342, 0.329